Conformers (calculated, gas phase, atoms numbered as in the SMILES, hydrogens last, ±0.4 kJ/mol):

C=C[C@@H](OC/C=C\C(F)(F)F)C(F)F

{"conformer": "1", "shape": "C1-C2-C3-O4 -6°; C2-C3-O4-C5 -90°; C3-O4-C5-C6 -75°; O4-C5-C6-C7 134°; C6-C7-C8-F9 55°", "delta_e_kj_per_mol": 0.0}
{"conformer": "2", "shape": "C1-C2-C3-O4 121°; C2-C3-O4-C5 -81°; C3-O4-C5-C6 -78°; O4-C5-C6-C7 137°; C6-C7-C8-F9 52°", "delta_e_kj_per_mol": 0.6}
{"conformer": "3", "shape": "C1-C2-C3-O4 123°; C2-C3-O4-C5 -77°; C3-O4-C5-C6 -79°; O4-C5-C6-C7 135°; C6-C7-C8-F9 171°", "delta_e_kj_per_mol": 2.2}
{"conformer": "4", "shape": "C1-C2-C3-O4 -10°; C2-C3-O4-C5 -84°; C3-O4-C5-C6 179°; O4-C5-C6-C7 160°; C6-C7-C8-F9 153°", "delta_e_kj_per_mol": 3.2}
{"conformer": "5", "shape": "C1-C2-C3-O4 125°; C2-C3-O4-C5 -68°; C3-O4-C5-C6 -177°; O4-C5-C6-C7 -156°; C6-C7-C8-F9 86°", "delta_e_kj_per_mol": 3.6}

CCO[C@@](O)(c1nc(N)c(C(C)=O)[nH]1)C1(NO)CCC1

{"conformer": "1", "shape": "C1-C2-O3-C4 179°; C2-O3-C4-O5 -60°; O3-C4-O5-H26 109°; O3-C4-C6-N7 -110°; N7-C8-N9-H27 -167°; hydrogen bond O5-H···N7 2.04 Å; hydrogen bond N9-H···O13 2.20 Å; hydrogen bond O17-H···O3 1.94 Å", "delta_e_kj_per_mol": 0.0}
{"conformer": "2", "shape": "C1-C2-O3-C4 175°; C2-O3-C4-O5 -62°; O3-C4-O5-H26 -79°; O3-C4-C6-N7 46°; N7-C8-N9-H27 -23°; hydrogen bond N9-H···O13 2.21 Å", "delta_e_kj_per_mol": 7.6}
{"conformer": "3", "shape": "C1-C2-O3-C4 174°; C2-O3-C4-O5 -61°; O3-C4-O5-H26 -79°; O3-C4-C6-N7 43°; N7-C8-N9-H27 -17°", "delta_e_kj_per_mol": 10.7}
{"conformer": "4", "shape": "C1-C2-O3-C4 178°; C2-O3-C4-O5 -61°; O3-C4-O5-H26 -148°; O3-C4-C6-N7 68°; N7-C8-N9-H27 -167°; hydrogen bond O5-H···O17 1.86 Å; hydrogen bond N9-H···O13 2.21 Å", "delta_e_kj_per_mol": 12.6}